Reaction energies, computed (gas phase, 298.15 K, ±0.02 eV)

{"reaction": "C=CCC1CO1 (allyloxirane) + O (water) -> CC(O)CC1CO1", "type": "addition of water to the C=C bond", "delta_h_ev": -0.610}
{"reaction": "C=CCC1CO1 (allyloxirane) + ClCl (chlorine) -> C=CCC1(Cl)CO1 + Cl (hydrogen chloride)", "type": "chlorination of a saturated carbon", "delta_h_ev": -1.387}
{"reaction": "C=CCC1CO1 (allyloxirane) + Cl (hydrogen chloride) -> ClCCCC1CO1", "type": "addition of hydrogen chloride to the C=C bond", "delta_h_ev": -0.665}
{"reaction": "C=CCC1CO1 (allyloxirane) + Br (hydrogen bromide) -> CC(Br)CC1CO1", "type": "addition of hydrogen bromide to the C=C bond", "delta_h_ev": -0.869}
{"reaction": "CCC1=CC2CCC1C2 + ClCl (chlorine) -> ClCCC1=CC2CCC1C2 + Cl (hydrogen chloride)", "type": "chlorination of a saturated carbon", "delta_h_ev": -1.245}
{"reaction": "CCC1=CC2CCC1C2 + Cl (hydrogen chloride) -> CCC1C2CCC(C2)C1Cl", "type": "addition of hydrogen chloride to the C=C bond", "delta_h_ev": -0.774}
{"reaction": "CCC1=CC2CCC1C2 + [H][H] (hydrogen) -> CCC1CC2CCC1C2", "type": "hydrogenation of the C=C bond", "delta_h_ev": -1.307}
{"reaction": "CCC1=CC2CCC1C2 + BrBr (bromine) -> CCC1(Br)C2CCC(C2)C1Br", "type": "addition of bromine to the C=C bond", "delta_h_ev": -1.369}
{"reaction": "CN(CBr)C(=O)CF + Cl (hydrogen chloride) -> CN(CCl)C(=O)CF + Br (hydrogen bromide)", "type": "exchange of bromine for chlorine", "delta_h_ev": 0.103}
{"reaction": "CN(CBr)C(=O)CF + ClCl (chlorine) -> CN(C(=O)CF)C(Cl)Br + Cl (hydrogen chloride)", "type": "chlorination of a saturated carbon", "delta_h_ev": -1.050}
{"reaction": "CN(CBr)C(=O)CF + C (methane) -> CCF + CN(C=O)CBr", "type": "exchange of groups with methane", "delta_h_ev": 0.080}
{"reaction": "CN(CBr)C(=O)CF + C (methane) -> CC(=O)N(C)CBr + CF (fluoromethane)", "type": "exchange of groups with methane", "delta_h_ev": 0.019}
{"reaction": "NC1CC=CCC1 + O (water) -> NC1CCCC(O)C1", "type": "addition of water to the C=C bond", "delta_h_ev": -0.526}
{"reaction": "NC1CC=CCC1 + Br (hydrogen bromide) -> NC1CCC(Br)CC1", "type": "addition of hydrogen bromide to the C=C bond", "delta_h_ev": -0.796}
{"reaction": "NC1CC=CCC1 + Cl (hydrogen chloride) -> NC1CCCC(Cl)C1", "type": "addition of hydrogen chloride to the C=C bond", "delta_h_ev": -0.701}
{"reaction": "NC1CC=CCC1 + Br (hydrogen bromide) -> NC1CCCC(Br)C1", "type": "addition of hydrogen bromide to the C=C bond", "delta_h_ev": -0.784}
{"reaction": "CON1CC1C#N + ClCl (chlorine) -> N#CC1CN1OCCl + Cl (hydrogen chloride)", "type": "chlorination of a saturated carbon", "delta_h_ev": -1.360}
{"reaction": "CON1CC1C#N + ClCl (chlorine) -> CON1CC1(Cl)C#N + Cl (hydrogen chloride)", "type": "chlorination of a saturated carbon", "delta_h_ev": -1.040}
{"reaction": "CON1CC1C#N + C (methane) -> C#N (hydrogen cyanide) + CON1CC1C", "type": "exchange of groups with methane", "delta_h_ev": 0.249}
{"reaction": "CON1CC1C#N + O (water) -> CON1CC1C(N)=O", "type": "addition of water to the C≡N bond", "delta_h_ev": -0.946}
{"reaction": "FCc1cnn[nH]1 + C (methane) -> CF (fluoromethane) + Cc1cnn[nH]1", "type": "exchange of groups with methane", "delta_h_ev": 0.076}
{"reaction": "FCc1cnn[nH]1 + ClCl (chlorine) -> FCc1[nH]nnc1Cl + Cl (hydrogen chloride)", "type": "chlorination of the aromatic ring", "delta_h_ev": -1.148}
{"reaction": "FCc1cnn[nH]1 + O[N+](=O)[O-] (nitric acid) -> O=[N+]([O-])c1nn[nH]c1CF + O (water)", "type": "nitration of the aromatic ring with nitric acid", "delta_h_ev": -1.143}
{"reaction": "FCc1cnn[nH]1 + ClCl (chlorine) -> FC(Cl)c1cnn[nH]1 + Cl (hydrogen chloride)", "type": "chlorination of a saturated carbon", "delta_h_ev": -1.260}
{"reaction": "C#CCOC(C)=S + ClCl (chlorine) -> C#CC(Cl)OC(C)=S + Cl (hydrogen chloride)", "type": "chlorination of a saturated carbon", "delta_h_ev": -1.120}
{"reaction": "C#CCOC(C)=S + ClCl (chlorine) -> C#CCOC(=S)CCl + Cl (hydrogen chloride)", "type": "chlorination of a saturated carbon", "delta_h_ev": -1.021}
{"reaction": "C#CCOC(C)=S + [H][H] (hydrogen) -> C=CCOC(C)=S", "type": "hydrogenation of the C#C bond to C=C", "delta_h_ev": -1.869}
{"reaction": "C#CCOC(C)=S + C (methane) -> C#C (acetylene) + CCOC(C)=S", "type": "exchange of groups with methane", "delta_h_ev": 0.095}
{"reaction": "O=C=Cc1ccco1 + O[N+](=O)[O-] (nitric acid) -> O=C=Cc1ccc([N+](=O)[O-])o1 + O (water)", "type": "nitration of the aromatic ring with nitric acid", "delta_h_ev": -1.126}
{"reaction": "O=C=Cc1ccco1 + ClCl (chlorine) -> O=C=Cc1occc1Cl + Cl (hydrogen chloride)", "type": "chlorination of the aromatic ring", "delta_h_ev": -1.162}
{"reaction": "O=C=Cc1ccco1 + ClCl (chlorine) -> O=C=Cc1cc(Cl)co1 + Cl (hydrogen chloride)", "type": "chlorination of the aromatic ring", "delta_h_ev": -1.127}
{"reaction": "O=C=Cc1ccco1 + C (methane) -> C=C=O (ketene) + Cc1ccco1 (2-methylfuran)", "type": "exchange of groups with methane", "delta_h_ev": 0.078}
{"reaction": "C#CCCC=S + ClCl (chlorine) -> C#CCC(Cl)C=S + Cl (hydrogen chloride)", "type": "chlorination of a saturated carbon", "delta_h_ev": -1.220}
{"reaction": "C#CCCC=S + ClCl (chlorine) -> C#CC(Cl)CC=S + Cl (hydrogen chloride)", "type": "chlorination of a saturated carbon", "delta_h_ev": -1.116}
{"reaction": "C#CCCC=S + C (methane) -> C#C (acetylene) + CCCC=S", "type": "exchange of groups with methane", "delta_h_ev": 0.283}
{"reaction": "C#CCCC=S + [H][H] (hydrogen) -> C=CCCC=S", "type": "hydrogenation of the C#C bond to C=C", "delta_h_ev": -1.742}
{"reaction": "COc1cncnc1 + ClCl (chlorine) -> COc1cnc(Cl)nc1 + Cl (hydrogen chloride)", "type": "chlorination of the aromatic ring", "delta_h_ev": -1.264}
{"reaction": "COc1cncnc1 + O[N+](=O)[O-] (nitric acid) -> COc1cnc([N+](=O)[O-])nc1 + O (water)", "type": "nitration of the aromatic ring with nitric acid", "delta_h_ev": -1.076}
{"reaction": "COc1cncnc1 + ClCl (chlorine) -> COc1cncnc1Cl + Cl (hydrogen chloride)", "type": "chlorination of the aromatic ring", "delta_h_ev": -1.283}
{"reaction": "COc1cncnc1 + ClCl (chlorine) -> ClCOc1cncnc1 + Cl (hydrogen chloride)", "type": "chlorination of a saturated carbon", "delta_h_ev": -1.269}
{"reaction": "NCc1cnc(F)cn1 + ClCl (chlorine) -> NCc1ncc(F)nc1Cl + Cl (hydrogen chloride)", "type": "chlorination of the aromatic ring", "delta_h_ev": -1.304}
{"reaction": "NCc1cnc(F)cn1 + O[N+](=O)[O-] (nitric acid) -> NCc1cnc(F)c([N+](=O)[O-])n1 + O (water)", "type": "nitration of the aromatic ring with nitric acid", "delta_h_ev": -0.973}
{"reaction": "NCc1cnc(F)cn1 + O[N+](=O)[O-] (nitric acid) -> NCc1ncc(F)nc1[N+](=O)[O-] + O (water)", "type": "nitration of the aromatic ring with nitric acid", "delta_h_ev": -1.081}